**Reaction energies, calculated (gas phase, 298.15 K, from a machine-learned potential, ±0.7 kcal/mol)**

| reaction | type | heat of reaction (kcal/mol) | ΔG (kcal/mol) | log10 K |
| --- | --- | --- | --- | --- |
| CS(=O)COC(=O)CC(C)(C)C + water, O → CSCOC(=O)CC(C)(C)C + hydrogen peroxide, OO | reverse of the oxidation of the sulfur atom with hydrogen peroxide | 48.7 | 47.2 | -34.6 |
| neopentane, CC(C)(C)C + CSCOC(C)=O → CSCOC(=O)CC(C)(C)C + methane, C | reverse of the exchange of groups with methane | -2.6 | -0.7 | 0.5 |
| acetaldehyde, CC=O + CSCOC(C)=O → CSCOC(=O)CC=O + methane, C | reverse of the exchange of groups with methane | 0.0 | 3.1 | -2.3 |
| CSCOC(=O)CC(O)C#N → CSCOC(=O)CC=O + hydrogen cyanide, C#N | reverse of the addition of hydrogen cyanide to the carbonyl group | 15.4 | 4.1 | -3.0 |
| ethylamine, CCN + CSCOC(C)=O → CSCOC(=O)CCN + methane, C | reverse of the exchange of groups with methane | -3.4 | -0.7 | 0.5 |
| CS(=O)COC(=O)CCN + water, O → CSCOC(=O)CCN + hydrogen peroxide, OO | reverse of the oxidation of the sulfur atom with hydrogen peroxide | 51.4 | 48.8 | -35.8 |
| 1-propanol, CCCO + CSCOC=O → CSCOC(=O)CCO + methane, C | reverse of the exchange of groups with methane | -12.1 | -9.4 | 6.9 |
| CSCOC(=O)CC(O)Cl + hydrogen chloride, Cl → CSCOC(=O)CCO + chlorine, ClCl | reverse of the chlorination of a saturated carbon | 33.8 | 32.6 | -23.9 |
| CCCc1ccccc1 + CSCOC=O → CSCOC(=O)CCc1ccccc1 + methane, C | reverse of the exchange of groups with methane | -12.3 | -8.5 | 6.2 |
| CSCOC(=O)CCc1cccc([N+](=O)[O-])c1 + water, O → CSCOC(=O)CCc1ccccc1 + nitric acid, O[N+](=O)[O-] | reverse of the nitration of the aromatic ring with nitric acid | 30.5 | 28.6 | -21.0 |
| ethylamine, CCN + CSCOC=O → CSCOC(=O)CN + methane, C | reverse of the exchange of groups with methane | -10.5 | -8.8 | 6.4 |
| CSC(Cl)OC(=O)CN + hydrogen chloride, Cl → CSCOC(=O)CN + chlorine, ClCl | reverse of the chlorination of a saturated carbon | 27.9 | 27.3 | -20.0 |
| CSCOC(=O)C(Cl)N[N+](=O)[O-] + hydrogen chloride, Cl → CSCOC(=O)CN[N+](=O)[O-] + chlorine, ClCl | reverse of the chlorination of a saturated carbon | 24.0 | 23.4 | -17.1 |
| CSCO + O=C(O)CN[N+](=O)[O-] → CSCOC(=O)CN[N+](=O)[O-] + water, O | reverse of the hydrolysis of the C(=O)-O bond | -2.4 | -0.4 | 0.3 |
| CSCOC(=O)C(O)Cl + hydrogen chloride, Cl → CSCOC(=O)CO + chlorine, ClCl | reverse of the chlorination of a saturated carbon | 29.8 | 28.8 | -21.1 |
| methanol, CO + CSCOC(C)=O → CSCOC(=O)CO + methane, C | reverse of the exchange of groups with methane | -5.1 | -2.6 | 1.9 |
| CSCO + O=C(O)COP(=O)(O)O → CSCOC(=O)COP(=O)(O)O + water, O | reverse of the hydrolysis of the C(=O)-O bond | -3.3 | -1.0 | 0.8 |
| O=C(COP(=O)(O)O)OCSCCl + hydrogen chloride, Cl → CSCOC(=O)COP(=O)(O)O + chlorine, ClCl | reverse of the chlorination of a saturated carbon | 23.4 | 23.0 | -16.9 |
| CSCOC(=O)C(Cl)SC + hydrogen chloride, Cl → CSCOC(=O)CSC + chlorine, ClCl | reverse of the chlorination of a saturated carbon | 25.6 | 24.7 | -18.1 |
| dimethyl sulfide, CSC + CSCOC(C)=O → CSCOC(=O)CSC + methane, C | reverse of the exchange of groups with methane | -2.9 | -0.2 | 0.1 |
| CSCOC(=O)C(Cl)[N+](=O)[O-] + hydrogen chloride, Cl → CSCOC(=O)C[N+](=O)[O-] + chlorine, ClCl | reverse of the chlorination of a saturated carbon | 20.5 | 19.8 | -14.5 |
| CS(=O)COC(=O)C[N+](=O)[O-] + water, O → CSCOC(=O)C[N+](=O)[O-] + hydrogen peroxide, OO | reverse of the oxidation of the sulfur atom with hydrogen peroxide | 47.8 | 46.4 | -34.0 |
| CSCOC(=O)Cc1ccccc1Cl + hydrogen chloride, Cl → CSCOC(=O)Cc1ccccc1 + chlorine, ClCl | reverse of the chlorination of the aromatic ring | 29.0 | 28.5 | -20.9 |
| CSCOC(=O)C(Cl)c1ccccc1 + hydrogen chloride, Cl → CSCOC(=O)Cc1ccccc1 + chlorine, ClCl | reverse of the chlorination of a saturated carbon | 25.1 | 24.4 | -17.9 |